**Heats of reaction (computed, isolated molecules, 298.15 K, machine-learned potential, ±2 kJ/mol)**

| reaction | type | reaction enthalpy (kJ/mol) | Gibbs energy of reaction (kJ/mol) | log10 K |
| --- | --- | --- | --- | --- |
| O=C=CC1CO1 + ClCl (chlorine) = O=C=CC1(Cl)CO1 + Cl (hydrogen chloride) | chlorination of a saturated carbon | -125 | -122 | 21.4 |